Bond dissociation enthalpies of CC(=O)CC(Br)CCC1CO1, calculated (gas phase, 298.15 K, ±2 kJ/mol)

{"bond": "C-H", "radicals_formed": "CC(=O)CC(Br)CCC1[CH]O1 + [H]", "bond_dissociation_enthalpy_kj_per_mol": 435.7}
{"bond": "C-H", "radicals_formed": "CC(=O)CC(Br)CC[C]1CO1 + [H]", "bond_dissociation_enthalpy_kj_per_mol": 432.1}
{"bond": "C-H", "radicals_formed": "CC(=O)C[C](Br)CCC1CO1 + [H]", "bond_dissociation_enthalpy_kj_per_mol": 407.2}
{"bond": "C-C", "radicals_formed": "[CH2]CC(Br)CC(C)=O + [CH]1CO1", "bond_dissociation_enthalpy_kj_per_mol": 405.4}
{"bond": "C-H", "radicals_formed": "[CH2]C(=O)CC(Br)CCC1CO1 + [H]", "bond_dissociation_enthalpy_kj_per_mol": 404.7}
{"bond": "C-H", "radicals_formed": "CC(=O)CC(Br)[CH]CC1CO1 + [H]", "bond_dissociation_enthalpy_kj_per_mol": 401.4}
{"bond": "C-H", "radicals_formed": "CC(=O)CC(Br)C[CH]C1CO1 + [H]", "bond_dissociation_enthalpy_kj_per_mol": 401.2}
{"bond": "C-H", "radicals_formed": "CC(=O)[CH]C(Br)CCC1CO1 + [H]", "bond_dissociation_enthalpy_kj_per_mol": 385.2}
{"bond": "C-C", "radicals_formed": "CC(=O)C[CH]Br + [CH2]CC1CO1", "bond_dissociation_enthalpy_kj_per_mol": 379.1}
{"bond": "C-C", "radicals_formed": "[CH2]C(Br)CC(C)=O + [CH2]C1CO1", "bond_dissociation_enthalpy_kj_per_mol": 361.6}
{"bond": "C-C", "radicals_formed": "[CH3] + O=[C]CC(Br)CCC1CO1", "bond_dissociation_enthalpy_kj_per_mol": 358.6}
{"bond": "C-C", "radicals_formed": "[CH2]C(C)=O + Br[CH]CCC1CO1", "bond_dissociation_enthalpy_kj_per_mol": 351.0}
{"bond": "C-C", "radicals_formed": "C[C]=O + [CH2]C(Br)CCC1CO1", "bond_dissociation_enthalpy_kj_per_mol": 342.7}
{"bond": "C-Br", "radicals_formed": "CC(=O)C[CH]CCC1CO1 + [Br]", "bond_dissociation_enthalpy_kj_per_mol": 294.0}